Conformers, computed (gas phase, atoms numbered as in the SMILES, hydrogens last, ±0.1 kcal/mol)

**O=S(=O)(NCBr)c1ccccc1**

conformer  shape                                                   ΔE (kcal/mol)
1          O1-S2-N4-C5 -173°; S2-N4-C5-Br6 -86°; O1-S2-C7-C8 -33°  0.00
2          O1-S2-N4-C5 -49°; S2-N4-C5-Br6 153°; O1-S2-C7-C8 23°    3.53

**O=S(=O)(NCC(F)(F)F)c1cccc(Br)c1**

conformer  shape                                                                       ΔE (kcal/mol)
1          O1-S2-N4-C5 165°; S2-N4-C5-C6 107°; N4-C5-C6-F7 -64°; O1-S2-C10-C11 33°     0.00
2          O1-S2-N4-C5 -30°; S2-N4-C5-C6 -107°; N4-C5-C6-F7 -55°; O1-S2-C10-C11 -163°  0.03
3          O1-S2-N4-C5 -180°; S2-N4-C5-C6 -158°; N4-C5-C6-F7 63°; O1-S2-C10-C11 24°    0.36
4          O1-S2-N4-C5 -48°; S2-N4-C5-C6 158°; N4-C5-C6-F7 -64°; O1-S2-C10-C11 21°     0.41
5          O1-S2-N4-C5 161°; S2-N4-C5-C6 160°; N4-C5-C6-F7 176°; O1-S2-C10-C11 -138°   0.89